Effects of one substituent, calculated (isolated molecules, 298.15 K, from a machine-learned potential, ±2 kJ/mol):

**Bond dissociation enthalpy**

| substituent | molecule | product | bond dissociation enthalpy (kJ/mol) |
| --- | --- | --- | --- |
| trifluoromethyl | C=CC(OC(=O)CC(F)(F)F)c1ccc(Cl)cc1 | C=[C]C(OC(=O)CC(F)(F)F)c1ccc(Cl)cc1 + [H] | 458.1 |
| H | C=CC(OC(C)=O)c1ccc(Cl)cc1 | C=[C]C(OC(C)=O)c1ccc(Cl)cc1 + [H] | 458.8 |
| methyl | C=CC(OC(=O)CC)c1ccc(Cl)cc1 | C=[C]C(OC(=O)CC)c1ccc(Cl)cc1 + [H] | 458.8 |
| ethynyl | C#CCC(=O)OC(C=C)c1ccc(Cl)cc1 | C#CCC(=O)OC([C]=C)c1ccc(Cl)cc1 + [H] | 459.6 |
| tert-butyl | C=CC(OC(=O)CC(C)(C)C)c1ccc(Cl)cc1 | C=[C]C(OC(=O)CC(C)(C)C)c1ccc(Cl)cc1 + [H] | 459.8 |
| 2-hydroxyethyl | C=CC(OC(=O)CCCO)c1ccc(Cl)cc1 | C=[C]C(OC(=O)CCCO)c1ccc(Cl)cc1 + [H] | 460.2 |
| acetyl | C=CC(OC(=O)CC(C)=O)c1ccc(Cl)cc1 | C=[C]C(OC(=O)CC(C)=O)c1ccc(Cl)cc1 + [H] | 460.3 |
| bromo | C=CC(OC(=O)CBr)c1ccc(Cl)cc1 | C=[C]C(OC(=O)CBr)c1ccc(Cl)cc1 + [H] | 460.6 |

| substituent | molecule | product | bond dissociation enthalpy (kJ/mol) |
| --- | --- | --- | --- |
| methoxy | COc1ccc2ccc(CO)cc2n1 | COc1ccc2[c]cc(CO)cc2n1 + [H] | 471.6 |
| methylthio | CSc1ccc2ccc(CO)cc2n1 | CSc1ccc2[c]cc(CO)cc2n1 + [H] | 471.7 |
| hydroxy | OCc1ccc2ccc(O)nc2c1 | OCc1c[c]c2ccc(O)nc2c1 + [H] | 471.9 |
| mercapto | OCc1ccc2ccc(S)nc2c1 | OCc1c[c]c2ccc(S)nc2c1 + [H] | 472.0 |
| acetoxy | CC(=O)Oc1ccc2ccc(CO)cc2n1 | CC(=O)Oc1ccc2[c]cc(CO)cc2n1 + [H] | 472.3 |
| hydroxymethyl | OCc1ccc2ccc(CO)nc2c1 | OCc1c[c]c2ccc(CO)nc2c1 + [H] | 472.4 |
| cyano | N#Cc1ccc2ccc(CO)cc2n1 | N#Cc1ccc2[c]cc(CO)cc2n1 + [H] | 473.5 |
| nitro | O=[N+]([O-])c1ccc2ccc(CO)cc2n1 | O=[N+]([O-])c1ccc2[c]cc(CO)cc2n1 + [H] | 473.8 |

**Proton affinity**

| substituent | molecule | product | proton affinity (kJ/mol) |
| --- | --- | --- | --- |
| nitro | O=[N+]([O-])c1cc(C2CC2)ccn1 | O=[N+]([O-])c1cc(C2CC2)cc[nH+]1 | 906.8 |
| methylsulfonyl | CS(=O)(=O)c1cc(C2CC2)ccn1 | CS(=O)(=O)c1cc(C2CC2)cc[nH+]1 | 927.4 |
| chloro | Clc1cc(C2CC2)ccn1 | Clc1cc(C2CC2)cc[nH+]1 | 933.0 |
| methoxy | COc1cc(C2CC2)ccn1 | COc1cc(C2CC2)cc[nH+]1 | 960.8 |
| acetoxy | CC(=O)Oc1cc(C2CC2)ccn1 | CC(=O)Oc1cc(C2CC2)cc[nH+]1 | 966.2 |
| vinyl | C=Cc1cc(C2CC2)ccn1 | C=Cc1cc(C2CC2)cc[nH+]1 | 968.9 |
| amino | Nc1cc(C2CC2)ccn1 | Nc1cc(C2CC2)cc[nH+]1 | 971.7 |
| ethyl | CCc1cc(C2CC2)ccn1 | CCc1cc(C2CC2)cc[nH+]1 | 978.2 |